Geometry (calculated, gas phase, Å, at the energy minimum):

**N#Cc1ccc(BCO)cc1, C8H8BNO**

Rotational constants (GHz): 3.391, 0.528, 0.458

19
N#Cc1ccc(BCO)cc1
H -0.66 -0.64 1.51
H -3.68 -0.20 1.73
H -1.79 1.28 -1.79
H -3.38 1.53 0.21
C 0.12 -0.43 0.80
H -3.66 0.00 -0.58
H 0.60 1.03 -2.23
B -1.64 0.71 -0.75
C -2.95 0.53 0.07
C 1.42 -0.82 1.06
C 3.78 -0.94 0.41
H 2.93 0.34 -1.76
N 4.87 -1.27 0.63
H 1.67 -1.33 1.98
O -2.81 -0.14 1.32
C 2.14 0.13 -1.05
C 0.83 0.51 -1.31
C -0.21 0.25 -0.39
C 2.43 -0.54 0.14

**N#Cc1ccc(BCOC(F)(F)F)cc1, C9H7BF3NO**

Rotational constants (GHz): 1.534, 0.226, 0.204

22
N#Cc1ccc(BCOC(F)(F)F)cc1
C 1.02 -1.99 2.11
H 0.28 0.43 -3.17
C 0.77 -0.84 2.87
C 0.30 0.32 2.26
F -1.60 3.49 -1.84
H 1.39 -2.88 2.59
N 1.18 -0.88 5.43
H -0.28 1.25 0.43
H 1.00 -2.83 0.15
C 1.00 -0.87 4.28
F -0.52 2.76 -3.55
B 0.11 -0.85 -1.43
F -2.47 1.99 -3.12
C 0.33 -0.79 0.10
H -1.34 -0.17 -2.89
O -0.80 1.49 -1.75
C 0.09 0.35 0.89
H 0.12 1.20 2.86
C -0.45 0.24 -2.39
C 0.80 -1.95 0.74
C -1.34 2.41 -2.56
H 0.39 -1.87 -1.99

**NBCBr, CH5BBrN**

Rotational constants (GHz): 11.469, 2.507, 2.084

9
NBCBr
H -0.56 -1.37 1.30
B 0.07 0.56 0.39
C -0.76 -0.78 0.41
H 1.13 0.23 -1.39
Br -0.42 -1.96 -1.10
H 1.50 1.71 -0.65
H -1.83 -0.58 0.39
H -0.09 1.34 1.28
N 0.97 0.86 -0.62

**NBCCF, C2H7BFN**

Rotational constants (GHz): 7.680, 3.889, 2.810

12
NBCCF
F -0.61 -1.56 -0.94
C -0.77 0.56 0.15
C -1.09 -0.91 0.20
B 0.75 0.95 0.02
H -0.62 -1.40 1.06
H 2.69 0.26 -0.43
H -1.18 1.02 1.06
H -1.33 1.02 -0.67
N 1.72 0.02 -0.34
H -2.16 -1.11 0.24
H 1.11 2.07 0.24
H 1.49 -0.92 -0.60

**NBCc1ccccc1, C7H10BN**

Rotational constants (GHz): 3.256, 1.098, 1.045

19
NBCc1ccccc1
C 0.65 1.20 -0.47
C -1.11 2.29 0.77
B 0.71 -2.20 -0.95
C 1.37 -1.16 0.03
H -1.97 1.12 2.36
C -1.24 1.15 1.56
H -0.53 -0.84 1.95
H 1.61 -1.68 0.97
H -1.10 -1.16 -1.25
C -0.42 0.04 1.33
C 0.54 0.05 0.32
H 1.38 1.23 -1.26
H 2.34 -0.86 -0.38
N -0.56 -1.99 -1.47
H -0.06 3.19 -0.86
C -0.16 2.31 -0.24
H 1.29 -3.20 -1.26
H -1.02 -2.63 -2.09
H -1.74 3.15 0.95